# Calculated geometry (gas phase, Å, at the energy minimum)

## Clc1cncnc1, C4H3ClN2

Rotational constants (GHz): 6.090, 1.636, 1.290

10
C4H3ClN2
Cl -2.48 0.57 -1.13
C -0.94 0.22 -0.43
C -0.61 0.67 0.84
N 0.57 0.40 1.38
C 1.41 -0.33 0.64
N 1.19 -0.81 -0.58
C 0.00 -0.53 -1.12
H -1.31 1.26 1.42
H 2.37 -0.55 1.08
H -0.20 -0.90 -2.11

## Clc1ncc(-c2ccccc2)cn1, C10H7ClN2

Rotational constants (GHz): 2.971, 0.309, 0.286

20
C10H7ClN2
Cl 1.88 2.16 -4.61
C 1.28 1.47 -3.15
N 1.27 0.15 -3.09
C 0.81 -0.37 -1.95
C 0.37 0.41 -0.89
C -0.15 -0.17 0.36
C 0.17 0.40 1.60
C -0.32 -0.15 2.78
C -1.12 -1.28 2.74
C -1.44 -1.86 1.52
C -0.96 -1.31 0.34
C 0.44 1.79 -1.09
N 0.90 2.33 -2.22
H 0.80 -1.45 -1.88
H 0.81 1.27 1.64
H -0.06 0.30 3.73
H -1.50 -1.71 3.66
H -2.07 -2.74 1.48
H -1.23 -1.75 -0.61
H 0.11 2.48 -0.33

## Clc1ncc(Br)cn1, C4H2BrClN2

Rotational constants (GHz): 6.101, 0.464, 0.431

10
C4H2BrClN2
Cl 0.53 2.58 1.89
C 0.25 1.21 0.89
N 0.80 1.25 -0.32
C 0.57 0.19 -1.09
C -0.18 -0.88 -0.65
Br -0.49 -2.37 -1.74
C -0.70 -0.81 0.64
N -0.49 0.24 1.42
H 1.01 0.20 -2.08
H -1.30 -1.61 1.05

## FC(F)(F)c1cnc(Cc2ccccc2)nc1, C12H9F3N2

Rotational constants (GHz): 1.146, 0.205, 0.205

26
C12H9F3N2
F -2.08 -4.46 -2.00
C -1.13 -4.09 -1.12
F -1.44 -4.65 0.05
F 0.02 -4.62 -1.54
C -1.04 -2.60 -1.01
C -0.20 -1.86 -1.83
N -0.13 -0.53 -1.76
C -0.92 0.06 -0.85
C -0.81 1.55 -0.72
C 0.26 1.90 0.28
C -0.05 2.03 1.63
C 0.95 2.31 2.56
C 2.27 2.47 2.14
C 2.58 2.33 0.79
C 1.59 2.05 -0.13
N -1.77 -0.56 -0.02
C -1.82 -1.89 -0.11
H 0.44 -2.34 -2.55
H -0.57 1.96 -1.70
H -1.77 1.94 -0.39
H -1.07 1.90 1.96
H 0.70 2.42 3.60
H 3.04 2.69 2.86
H 3.61 2.45 0.46
H 1.83 1.94 -1.18
H -2.50 -2.40 0.57

## FC(F)(F)c1cnc(Cl)nc1, C5H2ClF3N2

Rotational constants (GHz): 2.957, 0.467, 0.434

13
C5H2ClF3N2
F -2.69 0.02 0.34
C -1.58 -0.10 1.09
F -1.62 0.87 2.00
F -1.67 -1.27 1.73
C -0.34 -0.02 0.25
C 0.21 -1.16 -0.32
N 1.30 -1.10 -1.09
C 1.81 0.12 -1.26
Cl 3.21 0.21 -2.24
N 1.37 1.27 -0.76
C 0.29 1.19 0.00
H -0.21 -2.14 -0.16
H -0.08 2.11 0.42

## Fc1cnc(Br)nc1, C4H2BrFN2

Rotational constants (GHz): 6.087, 0.662, 0.597

10
C4H2BrFN2
F 1.48 -1.27 -1.56
C 0.69 -0.59 -0.73
C 0.96 0.72 -0.42
N 0.17 1.41 0.41
C -0.86 0.74 0.90
Br -1.98 1.70 2.07
N -1.21 -0.52 0.67
C -0.41 -1.20 -0.16
H 1.82 1.23 -0.84
H -0.66 -2.23 -0.37